Vibrations (computed, isolated molecules, harmonic):

**COC(=O)/C=C/CN, C5H9NO2**

Vibrational wavenumbers, cm⁻¹: 64, 97, 122, 156, 221, 224, 245, 310, 327, 442, 570, 683, 749, 829, 860, 927, 936, 959, 1017, 1060, 1154, 1185, 1187, 1205, 1227, 1311, 1335, 1390, 1396, 1476, 1479, 1496, 1509, 1668, 1713, 1782, 3035, 3066, 3069, 3147, 3157, 3180, 3202, 3508, 3594
Zero-point energy: 89.0 kcal/mol
Entropy at 298.15 K (vibrations below 60 cm^-1 counted as 60): 392.6 J/(mol K)
Rotational constants (GHz): 6.006, 0.877, 0.776

**CCN(C)c1nnc(C(=O)OC)o1, C7H11N3O3**

Vibrational wavenumbers, cm⁻¹: 45, 49, 71, 106, 110, 124, 152, 158, 197, 212, 243, 297, 325, 334, 401, 445, 490, 581, 633, 644, 752, 788, 798, 826, 904, 980, 984, 1017, 1028, 1087, 1109, 1119, 1155, 1186, 1192, 1231, 1249, 1258, 1357, 1370, 1397, 1419, 1451, 1468, 1486, 1490, 1498, 1501, 1505, 1507, 1513, 1525, 1582, 1663, 1792, 3026, 3045, 3065, 3068, 3113, 3116, 3129, 3138, 3151, 3160, 3189
Zero-point energy: 120.1 kcal/mol
Entropy at 298.15 K (vibrations below 60 cm^-1 counted as 60): 487.3 J/(mol K)
Rotational constants (GHz): 2.325, 0.384, 0.345